**Calculated acidities of CN(C)C1CCCC(C(N)=O)N1 (isolated molecules, 298.15 K, ±2 kJ/mol)**

ion formed	atom	deprotonation enthalpy (kJ/mol)
CN(C)C1CCCC(C([NH-])=O)N1	N	1496.5
CN(C)C1CCCC(C(N)=O)[N-]1	N	1550.2
CN(C)C1CCC[C-](C(N)=O)N1	C	1565.0